Geometry, calculated (gas phase, Å, at the energy minimum):

34
C11H14ClF3N2O2S
N -1.484 -3.800 2.837
C 0.522 1.319 -2.102
C -1.412 -0.294 1.603
H 2.988 -0.261 -0.218
H 0.610 -1.594 0.162
C -1.164 -1.631 2.223
F 1.705 3.557 -3.282
C 0.494 -0.533 -0.069
O 2.773 -0.249 0.722
H 1.181 0.119 1.876
C -1.289 1.262 -0.354
N -0.318 -3.334 3.312
F 2.950 1.812 -3.310
F 1.905 2.414 -5.098
C -0.083 -2.047 2.976
C 1.811 2.320 -3.788
O 0.742 1.563 -3.497
C -1.999 -2.771 2.175
H -1.523 0.873 -2.467
H -2.950 -2.874 1.682
Cl -1.993 -1.301 -0.825
H 1.422 1.315 0.610
C -0.979 -0.153 0.131
H -2.478 -0.067 1.641
H -0.909 0.487 2.177
H -1.195 2.561 -2.065
C 1.460 0.244 0.833
H -2.350 1.454 -0.192
S 1.038 -0.400 -1.798
H -0.740 1.959 0.286
H 1.134 2.004 -1.516
H 0.812 -1.542 3.296
H 0.265 -3.941 3.855
C -0.947 1.528 -1.815

Structure: OC[C@@H]1S[C@@H](OC(F)(F)F)CC[C@]1(Cl)Cc1cn[nH]c1

34
C11H14ClF3N2O2S
H 2.639 -2.682 -0.620
H 0.330 -2.729 -0.030
H -1.757 -1.109 -0.282
H -0.148 1.268 1.347
C 2.291 -1.963 0.126
C -2.346 -0.139 1.500
F 1.797 2.424 -3.538
H -3.521 0.887 -0.113
F 2.325 0.431 -4.122
O 3.076 -0.796 0.118
H -1.134 1.040 -0.916
C 0.374 0.682 0.591
H -3.728 1.455 3.863
Cl 0.580 -1.171 2.521
N -3.918 1.475 1.845
H 0.169 0.733 -2.882
O 2.020 0.876 -1.960
H 0.154 2.233 -0.881
C 0.797 -1.743 -0.120
C 0.045 -0.790 0.827
F 3.736 1.634 -3.023
H 1.443 0.827 0.729
H 2.419 -2.405 1.111
C 0.627 0.454 -1.934
N -3.399 1.050 3.007
S 0.465 -1.334 -1.875
C 2.458 1.330 -3.145
C -1.463 -1.097 0.769
C -0.059 1.168 -0.788
H -1.955 -0.347 3.699
H -1.600 -2.112 1.142
H 3.026 -0.392 -0.754
C -3.280 0.754 0.929
C -2.461 0.089 2.857

Structure: OC[C@@H]1S[C@H](OC(F)(F)F)CC[C@@]1(Cl)Cc1cn[nH]c1

34
C11H14ClF3N2O2S
Cl -0.099 -2.710 -1.186
N -4.253 0.443 -0.629
C -2.197 -0.199 -1.364
H -0.435 0.925 -1.564
C 0.049 -0.810 0.724
H -0.768 -0.646 3.186
H -5.132 -1.338 -1.038
C -2.994 0.826 -0.811
O -1.034 -1.475 2.780
H 0.830 -1.427 1.178
H 2.271 -1.466 -0.686
H -2.931 -2.250 -1.901
H -0.541 -0.403 -2.706
C 1.661 -0.709 -1.183
F 4.540 1.789 1.732
C 3.395 2.460 1.912
C 2.190 0.681 -0.827
C 0.198 -0.959 -0.797
S 0.360 0.912 1.219
H 1.769 -0.871 -2.255
H -1.584 -2.185 0.980
C -3.072 -1.254 -1.521
H 2.675 0.268 1.236
H 3.243 0.740 -1.110
N -4.270 -0.826 -1.066
O 2.555 2.309 0.874
C -0.738 -0.117 -1.671
H -2.692 1.823 -0.535
H 1.662 1.464 -1.369
F 3.677 3.742 2.028
F 2.876 2.027 3.062
C 2.084 0.976 0.652
C -1.255 -1.239 1.403
H -2.043 -0.501 1.250

Structure: OC[C@@H]1S[C@H](OC(F)(F)F)CC[C@]1(Cl)Cc1cn[nH]c1

30
C14H14FN
H 0.539 -2.690 -1.656
H 2.384 -0.127 2.132
C -2.874 0.302 -0.095
H -3.436 -0.561 0.233
H -4.227 0.782 -1.691
H -1.361 0.072 1.411
H -0.857 3.391 -1.239
C 0.324 2.107 0.833
H 1.544 1.864 -0.900
C 1.539 1.507 0.131
H 2.430 1.895 0.625
C -3.318 1.056 -1.176
H 0.642 -0.237 -1.768
C 0.946 -2.130 -0.823
N 1.278 -4.200 0.401
C 1.397 -2.810 0.309
H 2.266 -2.578 2.260
H 0.299 1.777 1.874
H 1.262 -4.671 -0.488
C -1.420 2.522 -0.927
H -2.936 2.762 -2.422
C 1.974 -0.683 1.298
C 1.912 -2.068 1.373
C -1.708 0.661 0.572
C -0.973 1.769 0.157
H 1.938 -4.629 1.028
C 1.009 -0.745 -0.885
C -2.590 2.168 -1.588
F 0.494 3.491 0.851
C 1.525 0.004 0.171

Structure: Nc1ccc(C[C@@H](F)c2ccccc2)cc1

12
C3H5BO2S
C -0.577 -1.541 0.359
C -0.050 -0.167 0.790
H -0.410 -2.598 0.431
H 2.634 1.687 0.024
S -2.785 0.083 -0.605
O 1.952 1.362 0.616
H -2.446 1.372 -0.505
H -0.165 0.099 1.840
C -1.325 -0.534 0.046
B 1.122 0.482 -0.008
H 0.706 -0.441 -1.662
O 1.342 0.195 -1.326

Structure: OB(O)[C@@H]1C=C1S